Calculated isomers (gas phase, 298.15 K)

C8H7F2N5O2 (±0.7 kcal/mol):

{"isomer": "Nc1cc2c(O)c(NO)nnc2c(C(F)F)n1", "enthalpy_above_the_lowest_of_these_kcal_per_mol": 33.9}
{"isomer": "CC(=O)n1nc2nc(O)c(CC(F)F)nc2n1", "enthalpy_above_the_lowest_of_these_kcal_per_mol": 0.0}

C13H15N3O3S2 (±0.3 kcal/mol):

{"isomer": "CC(=O)c1scc(CCc2ncc(O)s2)c1CN/C=N\\O", "enthalpy_above_the_lowest_of_these_kcal_per_mol": 0.2}
{"isomer": "CC(=O)c1scc(CCc2ncc(O)s2)c1CN/C=N/O", "enthalpy_above_the_lowest_of_these_kcal_per_mol": 0.0}